Proton affinities of CC(C=O)=NO, computed (gas phase, 298.15 K, ±1.8 kJ/mol)

ion formed: atom, proton affinity (kJ/mol)
CC(C=O)=[NH+]O: N, 818.2
CC(C=[OH+])=NO: O, 797.4